# Conformers (computed, gas phase, atoms numbered as in the SMILES, hydrogens last, machine-learned potential, ±0.1 kcal/mol)

## F[C@@H]1C[C@@H]2NC[C@@H](/C=N/[C@H]3CCc4ccncc43)[C@H]2N1

{"conformer": "1", "shape": "C6-C7-C8-N9 18°; C8-N9-C10-C11 141°", "energy_above_the_lowest_kcal_per_mol": 0.00}
{"conformer": "2", "shape": "C6-C7-C8-N9 13°; C8-N9-C10-C11 141°", "energy_above_the_lowest_kcal_per_mol": 0.39}
{"conformer": "3", "shape": "C6-C7-C8-N9 -121°; C8-N9-C10-C11 127°", "energy_above_the_lowest_kcal_per_mol": 1.55}
{"conformer": "4", "shape": "C6-C7-C8-N9 -120°; C8-N9-C10-C11 133°", "energy_above_the_lowest_kcal_per_mol": 1.58}

## F[C@@H]1C[C@@H]2NC[C@H](/C=N/[C@@H]3CCc4ccncc43)[C@H]2N1

{"conformer": "1", "shape": "C6-C7-C8-N9 -126°; C8-N9-C10-C11 -125°", "energy_above_the_lowest_kcal_per_mol": 0.00}
{"conformer": "2", "shape": "C6-C7-C8-N9 120°; C8-N9-C10-C11 -127°", "energy_above_the_lowest_kcal_per_mol": 0.22}
{"conformer": "3", "shape": "C6-C7-C8-N9 -28°; C8-N9-C10-C11 -132°", "energy_above_the_lowest_kcal_per_mol": 0.73}
{"conformer": "4", "shape": "C6-C7-C8-N9 -1°; C8-N9-C10-C11 -121°", "energy_above_the_lowest_kcal_per_mol": 0.74}
{"conformer": "5", "shape": "C6-C7-C8-N9 117°; C8-N9-C10-C11 113°", "energy_above_the_lowest_kcal_per_mol": 0.97}

## NCOC(=O)[C@@H](O)C=O

{"conformer": "1", "shape": "H10-N1-C2-O3 -63°; N1-C2-O3-C4 -178°; C2-O3-C4-O5 -2°; O3-C4-C6-O7 173°; C4-C6-O7-H15 5°; hydrogen bond O7-H···O5 2.03 Å", "energy_above_the_lowest_kcal_per_mol": 0.00}
{"conformer": "2", "shape": "H10-N1-C2-O3 -61°; N1-C2-O3-C4 -177°; C2-O3-C4-O5 -2°; O3-C4-C6-O7 -10°; C4-C6-O7-H15 120°; hydrogen bond O7-H···O9 2.04 Å", "energy_above_the_lowest_kcal_per_mol": 0.13}
{"conformer": "3", "shape": "H10-N1-C2-O3 127°; N1-C2-O3-C4 71°; C2-O3-C4-O5 2°; O3-C4-C6-O7 176°; C4-C6-O7-H15 2°; hydrogen bond O7-H···O5 2.02 Å", "energy_above_the_lowest_kcal_per_mol": 1.71}